## Computed vibrations (isolated molecules, harmonic)

### CC(C)(C)[C@@H]1CCCO[C@H](OC(=O)c2ccc3ccncc3c2)C1, C20H25NO3

Frequencies (harmonic, cm-1): 16, 28, 32, 54, 71, 87, 93, 114, 178, 184, 189, 199, 226, 246, 250, 254, 263, 279, 297, 330, 350, 352, 360, 393, 395, 396, 438, 469, 477, 480, 497, 513, 522, 539, 580, 608, 631, 644, 657, 760, 771, 796, 796, 804, 822, 826, 869, 872, 889, 904, 911, 924, 930, 945, 949, 952, 960, 961, 976, 987, 992, 1004, 1031, 1042, 1047, 1054, 1061, 1088, 1116, 1131, 1148, 1155, 1174, 1207, 1210, 1234, 1236, 1260, 1262, 1270, 1280, 1287, 1297, 1318, 1321, 1332, 1346, 1366, 1379, 1386, 1387, 1398, 1402, 1406, 1411, 1415, 1424, 1429, 1433, 1450, 1478, 1485, 1485, 1490, 1493, 1499, 1505, 1514, 1520, 1525, 1530, 1543, 1612, 1635, 1676, 1762, 2994, 3023, 3025, 3028, 3030, 3032, 3041, 3055, 3077, 3096, 3097, 3100, 3104, 3107, 3108, 3109, 3114, 3118, 3131, 3147, 3182, 3187, 3199, 3201, 3213
Zero-point energy: 11.391 eV
Entropy at 298.15 K (vibrations below 60 cm^-1 counted as 60): 636.2 J/(mol K)
Rotational constants (GHz): 0.554, 0.097, 0.088

### CS(=O)(=O)[C@@H](O)/C=C\C(=O)CC#N, C7H9NO4S

Frequencies (harmonic, cm-1): 29, 58, 71, 96, 133, 153, 173, 205, 216, 258, 274, 316, 339, 354, 390, 396, 476, 508, 513, 581, 637, 669, 703, 739, 778, 786, 893, 944, 957, 972, 977, 983, 1003, 1140, 1168, 1179, 1227, 1249, 1272, 1309, 1344, 1354, 1363, 1438, 1454, 1455, 1464, 1499, 1676, 1746, 2301, 3057, 3067, 3091, 3137, 3172, 3175, 3191, 3197, 3561
Zero-point energy: 4.393 eV
Entropy at 298.15 K (vibrations below 60 cm^-1 counted as 60): 486.6 J/(mol K)
Rotational constants (GHz): 1.348, 0.447, 0.420

### COC[C@@H]1[C@@H]2[C@H](c3ccc(OC)cc3)[C@H]12, C13H16O2

Frequencies (harmonic, cm-1): 31, 43, 60, 79, 102, 112, 181, 190, 232, 265, 267, 306, 350, 371, 396, 425, 475, 498, 522, 566, 596, 644, 700, 727, 749, 795, 822, 834, 846, 884, 936, 954, 955, 972, 978, 1012, 1031, 1031, 1076, 1084, 1120, 1123, 1159, 1183, 1185, 1190, 1193, 1211, 1213, 1226, 1237, 1260, 1276, 1282, 1331, 1334, 1346, 1396, 1430, 1447, 1477, 1480, 1498, 1501, 1506, 1513, 1518, 1529, 1556, 1626, 1663, 2978, 2988, 3020, 3042, 3078, 3087, 3094, 3120, 3133, 3156, 3175, 3184, 3203, 3217, 3240, 3252
Zero-point energy: 7.133 eV
Entropy at 298.15 K (vibrations below 60 cm^-1 counted as 60): 502.0 J/(mol K)
Rotational constants (GHz): 0.976, 0.407, 0.325

### N#C[C@@](N)(COC(F)(F)F)c1ccccc1, C10H9F3N2O

Frequencies (harmonic, cm-1): 16, 31, 48, 59, 120, 142, 160, 185, 235, 259, 278, 318, 384, 411, 430, 441, 447, 458, 522, 595, 618, 626, 626, 651, 692, 713, 750, 779, 867, 872, 909, 931, 946, 988, 999, 1014, 1019, 1051, 1098, 1100, 1131, 1174, 1178, 1201, 1205, 1243, 1279, 1297, 1311, 1330, 1341, 1360, 1430, 1485, 1507, 1532, 1633, 1650, 1660, 2280, 3074, 3143, 3184, 3190, 3199, 3208, 3214, 3506, 3594
Zero-point energy: 4.980 eV
Entropy at 298.15 K (vibrations below 60 cm^-1 counted as 60): 504.5 J/(mol K)
Rotational constants (GHz): 0.991, 0.284, 0.263

### COC[C@@H](C)n1nnc2cccc(N(C)CC(C)C)c21, C15H24N4O

Frequencies (harmonic, cm-1): 17, 40, 41, 57, 74, 88, 97, 118, 126, 158, 176, 208, 221, 227, 232, 238, 247, 250, 260, 271, 298, 337, 346, 371, 402, 427, 445, 450, 499, 524, 568, 595, 628, 643, 693, 709, 751, 757, 815, 842, 874, 900, 910, 921, 935, 943, 953, 978, 984, 988, 999, 1043, 1058, 1079, 1104, 1122, 1138, 1155, 1164, 1168, 1173, 1181, 1188, 1201, 1206, 1211, 1241, 1265, 1272, 1287, 1292, 1319, 1338, 1346, 1359, 1378, 1382, 1403, 1406, 1409, 1413, 1422, 1429, 1439, 1460, 1466, 1483, 1490, 1491, 1498, 1500, 1502, 1504, 1505, 1510, 1514, 1515, 1518, 1530, 1545, 1640, 1650, 2937, 2974, 2996, 3001, 3027, 3028, 3032, 3043, 3050, 3057, 3064, 3086, 3099, 3104, 3115, 3121, 3123, 3130, 3137, 3142, 3144, 3189, 3206, 3220
Zero-point energy: 10.388 eV
Entropy at 298.15 K (vibrations below 60 cm^-1 counted as 60): 623.0 J/(mol K)
Rotational constants (GHz): 0.356, 0.296, 0.179

### CO[C@@H]1CC[C@@H](CN[C@@H]2CCC[C@H](C)O2)OC1, C13H25NO3

Frequencies (harmonic, cm-1): 5, 29, 48, 67, 89, 122, 143, 164, 197, 213, 228, 239, 258, 275, 296, 307, 337, 374, 410, 434, 438, 459, 484, 493, 503, 525, 555, 569, 628, 728, 809, 823, 845, 858, 872, 912, 915, 931, 942, 956, 982, 995, 1014, 1026, 1045, 1068, 1087, 1095, 1121, 1134, 1146, 1148, 1160, 1172, 1183, 1184, 1191, 1204, 1215, 1220, 1234, 1240, 1258, 1289, 1292, 1305, 1333, 1341, 1344, 1349, 1350, 1363, 1381, 1387, 1393, 1397, 1402, 1411, 1415, 1421, 1424, 1435, 1475, 1477, 1481, 1484, 1484, 1492, 1497, 1501, 1504, 1506, 1512, 1516, 1519, 2946, 2953, 2962, 2972, 2996, 3001, 3023, 3029, 3029, 3030, 3031, 3043, 3046, 3063, 3078, 3078, 3081, 3090, 3090, 3112, 3119, 3122, 3131, 3139, 3566
Zero-point energy: 10.341 eV
Entropy at 298.15 K (vibrations below 60 cm^-1 counted as 60): 555.5 J/(mol K)
Rotational constants (GHz): 0.825, 0.213, 0.207